Computed geometry (isolated molecules, Å, at the energy minimum):

12
C3H4BrNO3
H -0.69 -2.39 -0.16
N -0.53 -0.68 1.03
O 0.06 1.87 0.87
C 0.43 1.14 -0.00
C -0.90 -1.86 0.76
O -1.62 -2.56 1.65
H -1.76 -2.00 2.42
O 0.22 -0.20 -0.07
C 1.20 1.58 -1.22
H 1.59 2.57 -1.05
Br 0.02 1.67 -2.75
H 1.99 0.87 -1.47

Structure: O=C(CBr)O/N=C/O

15
C2H9NO2Si
O 1.12 -1.10 -1.68
H -0.27 0.49 2.40
Si 0.02 0.05 -2.02
H 1.10 -1.46 1.73
O -0.07 1.20 -0.86
C -0.71 1.01 0.38
H -1.34 -0.54 -2.13
H -1.01 1.99 0.75
H -0.45 -1.59 1.25
C 0.18 0.35 1.41
H -1.63 0.42 0.26
H 0.43 0.72 -3.26
H 1.05 -1.34 -0.74
H 1.15 0.86 1.41
N 0.41 -1.07 1.10

Structure: NCCO[SiH2]O